# Proton affinities, computed (isolated molecules, 298.15 K, ±2 kJ/mol)

## COC(=O)C1CC(=O)N(N)C1

ion formed,atom,proton affinity (kJ/mol)
COC(=O)C1CC(=[OH+])N(N)C1,O,910
COC(=O)C1CC(=O)N([NH3+])C1,N,893

## COC(=O)C1CC(=O)N(O)C1

ion formed,atom,proton affinity (kJ/mol)
COC(=O)C1CC(=[OH+])N(O)C1,O,877
COC(=[OH+])C1CC(=O)N(O)C1,O,828
C[OH+]C(=O)C1CC(=O)N(O)C1,O,748

## COC(=O)C1CC(=O)N(OC(C)=O)C1

ion formed,atom,proton affinity (kJ/mol)
COC(=O)C1CC(=[OH+])N(OC(C)=O)C1,O,896
COC(=[OH+])C1CC(=O)N(OC(C)=O)C1,O,880
COC(=O)C1CC(=O)N(OC(C)=[OH+])C1,O,877

## COC(=O)C1CC(=O)N(OC)C1

ion formed,atom,proton affinity (kJ/mol)
COC(=O)C1CC(=[OH+])N(OC)C1,O,905
COC(=[OH+])C1CC(=O)N(OC)C1,O,838
CON1CC(C(=O)[OH+]C)CC1=O,O,724

## COC(=O)C1CC(=O)N(S(C)(=O)=O)C1

ion formed,atom,proton affinity (kJ/mol)
COC(=O)C1CC(=[OH+])N(S(C)(=O)=O)C1,O,884
COC(=[OH+])C1CC(=O)N(S(C)(=O)=O)C1,O,855

## COC(=O)C1CC(=O)N([N+](=O)[O-])C1

ion formed,atom,proton affinity (kJ/mol)
COC(=O)C1CC(=[OH+])N([N+](=O)[O-])C1,O,850
COC(=[OH+])C1CC(=O)N([N+](=O)[O-])C1,O,795
C[OH+]C(=O)C1CC(=O)N([N+](=O)[O-])C1,O,692

## COC(=O)C1CNC(=O)C1

ion formed,atom,proton affinity (kJ/mol)
COC(=O)C1CNC(=[OH+])C1,O,894
COC(=[OH+])C1CNC(=O)C1,O,836
C[OH+]C(=O)C1CNC(=O)C1,O,726

## COC(=O)N1CC(Br)CC1=O

ion formed,atom,proton affinity (kJ/mol)
COC(=O)N1CC(Br)CC1=[OH+],O,893
COC(=[OH+])N1CC(Br)CC1=O,O,888

## COC(=O)N1CC(C#N)CC1=O

ion formed,atom,proton affinity (kJ/mol)
COC(=O)N1CC(C#N)CC1=[OH+],O,872
COC(=[OH+])N1CC(C#N)CC1=O,O,868
COC(=O)N1CC(C#[NH+])CC1=O,N,773

## COC(=O)N1CC(C(=O)O)CC1=O

ion formed,atom,proton affinity (kJ/mol)
COC(=O)N1CC(C(=O)O)CC1=[OH+],O,904
COC(=[OH+])N1CC(C(=O)O)CC1=O,O,898
COC(=O)N1CC(C(O)=[OH+])CC1=O,O,795

## COC(=O)N1CC(C(C)(C)C)CC1=O

ion formed,atom,proton affinity (kJ/mol)
COC(=O)N1CC(C(C)(C)C)CC1=[OH+],O,922
COC(=[OH+])N1CC(C(C)(C)C)CC1=O,O,912

## COC(=O)N1CC(C(N)=O)CC1=O

ion formed,atom,proton affinity (kJ/mol)
COC(=O)N1CC(C(N)=O)CC1=[OH+],O,920
COC(=[OH+])N1CC(C(N)=O)CC1=O,O,914
COC(=O)N1CC(C(N)=[OH+])CC1=O,O,882